## Computed vibrations of N#CC/C=N\CO, C4H6N2O (isolated molecules, harmonic)

Harmonic vibrations (cm^-1): 60, 104, 171, 250, 355, 369, 406, 463, 565, 723, 826, 876, 964, 996, 1021, 1033, 1088, 1244, 1274, 1330, 1402, 1414, 1431, 1464, 1489, 1735, 2295, 3055, 3085, 3111, 3116, 3146, 3827
Zero-point energy: 63.9 kcal/mol
Entropy at 298.15 K (vibrations below 60 cm^-1 counted as 60): 354.7 J/(mol K)
Rotational constants (GHz): 4.046, 2.238, 1.696